Proton affinities of C=CCOC=CC(=O)OC, calculated (gas phase, 298.15 K, machine-learned potential, ±2 kJ/mol):

ion formed	atom	proton affinity (kJ/mol)
C=CCOC=CC(=[OH+])OC	O	891.5
C=CCOC=CC(=O)[OH+]C	O	801.6